**Heats of reaction, calculated (gas phase, 298.15 K, ±0.8 kcal/mol)**

reaction	type	ΔH (kcal/mol)
COc1cc2cccc([N+](=O)[O-])c2[nH]1 + O[N+](=O)[O-] -> COc1[nH]c2c([N+](=O)[O-])cccc2c1[N+](=O)[O-] + O	nitration of the aromatic ring with nitric acid	-25.6
COc1cc2cccc([N+](=O)[O-])c2[nH]1 + ClCl -> COc1[nH]c2c([N+](=O)[O-])cccc2c1Cl + Cl	chlorination of the aromatic ring	-23.8
COc1cc2cccc([N+](=O)[O-])c2[nH]1 + ClCl -> COc1cc2ccc(Cl)c([N+](=O)[O-])c2[nH]1 + Cl	chlorination of the aromatic ring	-21.2
COc1cc2cccc([N+](=O)[O-])c2[nH]1 + 3 [H][H] -> COc1cc2cccc(N)c2[nH]1 + 2 O	reduction of the nitro group with hydrogen	-104.1
COc1cc2ccccc2[nH]1 + O[N+](=O)[O-] -> COc1cc2c([N+](=O)[O-])cccc2[nH]1 + O	nitration of the aromatic ring with nitric acid	-32.7
COc1cc2ccccc2[nH]1 + O[N+](=O)[O-] -> COc1cc2cccc([N+](=O)[O-])c2[nH]1 + O	nitration of the aromatic ring with nitric acid	-34.5
COc1cc2ccccc2[nH]1 + ClCl -> COc1cc2cccc(Cl)c2[nH]1 + Cl	chlorination of the aromatic ring	-30.6
COc1cc2ccccc2[nH]1 + ClCl -> ClCOc1cc2ccccc2[nH]1 + Cl	chlorination of a saturated carbon	-29.0
COc1cccc2cc(-c3ccccc3)[nH]c12 + ClCl -> COc1c(Cl)ccc2cc(-c3ccccc3)[nH]c12 + Cl	chlorination of the aromatic ring	-25.9
COc1cccc2cc(-c3ccccc3)[nH]c12 + O[N+](=O)[O-] -> COc1ccc([N+](=O)[O-])c2cc(-c3ccccc3)[nH]c12 + O	nitration of the aromatic ring with nitric acid	-32.9
COc1cccc2cc(-c3ccccc3)[nH]c12 + ClCl -> COc1cccc2cc(-c3cccc(Cl)c3)[nH]c12 + Cl	chlorination of the aromatic ring	-29.4
COc1cccc2cc(-c3ccccc3)[nH]c12 + ClCl -> ClCOc1cccc2cc(-c3ccccc3)[nH]c12 + Cl	chlorination of a saturated carbon	-28.8
COc1cccc2cc(C#N)[nH]c12 + ClCl -> COc1ccc(Cl)c2cc(C#N)[nH]c12 + Cl	chlorination of the aromatic ring	-29.1
COc1cccc2cc(C#N)[nH]c12 + ClCl -> N#Cc1cc2cccc(OCCl)c2[nH]1 + Cl	chlorination of a saturated carbon	-29.3
COc1cccc2cc(C#N)[nH]c12 + C -> C#N + COc1cccc2cc(C)[nH]c12	exchange of groups with methane	7.0
COc1cccc2cc(C#N)[nH]c12 + ClCl -> COc1cccc2c(Cl)c(C#N)[nH]c12 + Cl	chlorination of the aromatic ring	-26.3
COc1cccc2cc(C(=O)O)[nH]c12 + CO -> COC(=O)c1cc2cccc(OC)c2[nH]1 + O	esterification with methanol	-4.9
COc1cccc2cc(C(=O)O)[nH]c12 + ClCl -> COc1cccc2c(Cl)c(C(=O)O)[nH]c12 + Cl	chlorination of the aromatic ring	-25.7
COc1cccc2cc(C(=O)O)[nH]c12 + O[N+](=O)[O-] -> COc1cc([N+](=O)[O-])cc2cc(C(=O)O)[nH]c12 + O	nitration of the aromatic ring with nitric acid	-32.0
COc1cccc2cc(C(=O)O)[nH]c12 -> COc1cccc2cc[nH]c12 + O=C=O	loss of carbon dioxide	-1.7
COc1cccc2cc(C(C)(C)C)[nH]c12 + O[N+](=O)[O-] -> COc1cccc2c([N+](=O)[O-])c(C(C)(C)C)[nH]c12 + O	nitration of the aromatic ring with nitric acid	-29.3
COc1cccc2cc(C(C)(C)C)[nH]c12 + O[N+](=O)[O-] -> COc1cc([N+](=O)[O-])cc2cc(C(C)(C)C)[nH]c12 + O	nitration of the aromatic ring with nitric acid	-33.6
COc1cccc2cc(C(C)(C)C)[nH]c12 + ClCl -> COc1cc(Cl)cc2cc(C(C)(C)C)[nH]c12 + Cl	chlorination of the aromatic ring	-29.8
COc1cccc2cc(C(C)(C)C)[nH]c12 + C -> CC + COc1cccc2cc(C(C)C)[nH]c12	exchange of groups with methane	5.0
COc1cccc2cc(C(C)=O)[nH]c12 + [H][H] -> COc1cccc2cc(C(C)O)[nH]c12	hydrogenation of the C=O bond	-9.4
COc1cccc2cc(C(C)=O)[nH]c12 + C#N -> COc1cccc2cc(C(C)(O)C#N)[nH]c12	addition of hydrogen cyanide to the carbonyl group	-4.4
COc1cccc2cc(C(C)=O)[nH]c12 + ClCl -> CC(=O)c1cc2cccc(OCCl)c2[nH]1 + Cl	chlorination of a saturated carbon	-29.6
COc1cccc2cc(C(C)=O)[nH]c12 + O[N+](=O)[O-] -> COc1c([N+](=O)[O-])ccc2cc(C(C)=O)[nH]c12 + O	nitration of the aromatic ring with nitric acid	-23.8
COc1cccc2cc(C(C)C)[nH]c12 + ClCl -> COc1cccc2cc(C(C)(C)Cl)[nH]c12 + Cl	chlorination of a saturated carbon	-32.5
COc1cccc2cc(C(C)C)[nH]c12 + C -> CCC + COc1cccc2cc(C)[nH]c12	exchange of groups with methane	3.8
COc1cccc2cc(C(C)C)[nH]c12 + ClCl -> COc1cc(Cl)cc2cc(C(C)C)[nH]c12 + Cl	chlorination of the aromatic ring	-29.6
COc1cccc2cc(C(C)C)[nH]c12 + ClCl -> COc1c(Cl)ccc2cc(C(C)C)[nH]c12 + Cl	chlorination of the aromatic ring	-26.0
COc1cccc2cc(CN)[nH]c12 + ClCl -> NCc1cc2cccc(OCCl)c2[nH]1 + Cl	chlorination of a saturated carbon	-28.4
COc1cccc2cc(CN)[nH]c12 + C -> CN + COc1cccc2cc(C)[nH]c12	exchange of groups with methane	5.1
COc1cccc2cc(CN)[nH]c12 + ClCl -> COc1c(Cl)ccc2cc(CN)[nH]c12 + Cl	chlorination of the aromatic ring	-26.2
COc1cccc2cc(CN)[nH]c12 + O[N+](=O)[O-] -> COc1c([N+](=O)[O-])ccc2cc(CN)[nH]c12 + O	nitration of the aromatic ring with nitric acid	-25.7
COc1cccc2cc(Cc3ccccc3)[nH]c12 + O[N+](=O)[O-] -> COc1cccc2cc(Cc3cccc([N+](=O)[O-])c3)[nH]c12 + O	nitration of the aromatic ring with nitric acid	-30.6
COc1cccc2cc(Cc3ccccc3)[nH]c12 + C -> COc1cccc2cc(C)[nH]c12 + Cc1ccccc1	exchange of groups with methane	3.0
COc1cccc2cc(Cc3ccccc3)[nH]c12 + ClCl -> COc1c(Cl)ccc2cc(Cc3ccccc3)[nH]c12 + Cl	chlorination of the aromatic ring	-26.0
COc1cccc2cc(Cc3ccccc3)[nH]c12 + ClCl -> COc1cccc2cc(C(Cl)c3ccccc3)[nH]c12 + Cl	chlorination of a saturated carbon	-27.8
COc1cccc2cc(Cl)[nH]c12 + ClCl -> ClCOc1cccc2cc(Cl)[nH]c12 + Cl	chlorination of a saturated carbon	-29.7
COc1cccc2cc(Cl)[nH]c12 + ClCl -> COc1ccc(Cl)c2cc(Cl)[nH]c12 + Cl	chlorination of the aromatic ring	-29.6
COc1cccc2cc(Cl)[nH]c12 + O[N+](=O)[O-] -> COc1cc([N+](=O)[O-])cc2cc(Cl)[nH]c12 + O	nitration of the aromatic ring with nitric acid	-32.4
COc1cccc2cc(Cl)[nH]c12 + O[N+](=O)[O-] -> COc1ccc([N+](=O)[O-])c2cc(Cl)[nH]c12 + O	nitration of the aromatic ring with nitric acid	-32.1
COc1cccc2cc(N(C)C)[nH]c12 + ClCl -> CN(C)c1cc2cccc(OCCl)c2[nH]1 + Cl	chlorination of a saturated carbon	-30.3
COc1cccc2cc(N(C)C)[nH]c12 + ClCl -> COc1c(Cl)ccc2cc(N(C)C)[nH]c12 + Cl	chlorination of the aromatic ring	-26.3
COc1cccc2cc(N(C)C)[nH]c12 + O[N+](=O)[O-] -> COc1cc([N+](=O)[O-])cc2cc(N(C)C)[nH]c12 + O	nitration of the aromatic ring with nitric acid	-33.8
COc1cccc2cc(N(C)C)[nH]c12 + ClCl -> COc1cc(Cl)cc2cc(N(C)C)[nH]c12 + Cl	chlorination of the aromatic ring	-29.9